Relaxed molecules: calculated positions (Å); atoms in the order of the SMILES, hydrogens last

Positions:
C1 0.009 3.874 0.783
S2 0.417 3.169 2.378
O3 1.861 2.821 2.329
C4 -0.460 1.577 2.155
N5 0.165 0.781 1.153
C6 -0.359 0.648 -0.088
O7 -1.428 1.117 -0.435
C8 0.488 -0.200 -1.042
N9 1.884 -0.204 -0.627
C10 -0.085 -1.599 -1.043
C11 0.482 -2.632 -0.306
C12 -0.116 -3.887 -0.342
N13 -1.217 -4.169 -1.038
C14 -1.760 -3.165 -1.733
C15 -1.239 -1.879 -1.770
H16 -1.070 3.999 0.702
H17 0.510 4.838 0.737
H18 0.380 3.220 -0.003
H19 -1.494 1.772 1.883
H20 -0.404 1.091 3.127
H21 1.109 0.449 1.291
H22 0.317 0.234 -2.031
H23 2.407 -0.877 -1.172
H24 2.306 0.703 -0.784
H25 1.369 -2.468 0.291
H26 0.312 -4.705 0.222
H27 -2.655 -3.403 -2.292
H28 -1.728 -1.104 -2.344

Bonds of each atom but hydrogen, with their lengths:
C1: S2 1.791, H16 1.089, H17 1.087, H18 1.088
S2: C1 1.791, O3 1.486, C4 1.831
O3: S2 1.486
C4: S2 1.831, N5 1.424, H19 1.087, H20 1.088
N5: C4 1.424, C6 1.354, H21 1.010
C6: N5 1.354, O7 1.218, C8 1.532
O7: C6 1.218
C8: C6 1.532, N9 1.456, C10 1.512, H22 1.093
N9: C8 1.456, H23 1.012, H24 1.013
C10: C8 1.512, C11 1.390, C15 1.392
C11: C10 1.390, C12 1.391, H25 1.082
C12: C11 1.391, N13 1.333, H26 1.082
N13: C12 1.333, C14 1.336
C14: N13 1.336, C15 1.388, H27 1.082
C15: C10 1.392, C14 1.388, H28 1.081

Double bonds: S2=O3, C6=O7
Aromatic bonds: C10:C11, C10:C15, C11:C12, C12:N13, N13:C14, C14:C15

SMILES: C[S@](=O)CNC(=O)[C@@H](N)c1ccncc1

---

Positions:
C1 -2.127 -2.697 -0.800
O2 -1.086 -1.822 -0.409
O3 -0.601 -2.343 0.863
C4 -0.988 -1.397 1.841
C5 -0.238 -0.075 1.777
O6 -0.625 0.868 2.446
N7 0.853 -0.074 0.987
C8 1.621 1.127 0.730
C9 1.284 1.781 -0.610
C10 -0.172 2.226 -0.663
C11 1.613 0.858 -1.776
H12 -2.943 -2.683 -0.076
H13 -2.474 -2.304 -1.753
H14 -1.754 -3.711 -0.926
H15 -2.056 -1.188 1.789
H16 -0.766 -1.876 2.796
H17 1.009 -0.900 0.435
H18 1.409 1.812 1.549
H19 2.682 0.872 0.759
H20 1.921 2.667 -0.680
H21 -0.419 2.882 0.169
H22 -0.376 2.751 -1.595
H23 -0.837 1.362 -0.615
H24 0.984 -0.035 -1.753
H25 1.431 1.357 -2.728
H26 2.657 0.542 -1.755

Bonds of each atom but hydrogen, with their lengths:
C1: O2 1.415, H12 1.091, H13 1.088, H14 1.088
O2: C1 1.415, O3 1.458
O3: O2 1.458, C4 1.415
C4: O3 1.415, C5 1.521, H15 1.089, H16 1.091
C5: C4 1.521, O6 1.219, N7 1.347
O6: C5 1.219
N7: C5 1.347, C8 1.449, H17 1.006
C8: N7 1.449, C9 1.529, H18 1.089, H19 1.092
C9: C8 1.529, C10 1.523, C11 1.523, H20 1.093
C10: C9 1.523, H21 1.088, H22 1.089, H23 1.091
C11: C9 1.523, H24 1.093, H25 1.090, H26 1.091

Double bond: C5=O6

SMILES: COOCC(=O)NCC(C)C